Computed conformers of COC(=O)[C@H]1CC[C@@H](CNc2cnc3ncccc3c2)[C@@H](O)C1 (gas phase, atoms numbered as in the SMILES, hydrogens last, ±0.4 kJ/mol):

conformer: shape | ΔE (kJ/mol)
1: C1-O2-C3-O4 -7°; O2-C3-C5-C6 179°; C7-C8-C9-N10 76°; C8-C9-N10-C11 -85°; C9-N10-C11-C12 -80°; C3 on C5 axial; C9 on C8 equatorial; O22 on C21 axial | 0.00
2: C1-O2-C3-O4 1°; O2-C3-C5-C6 88°; C7-C8-C9-N10 73°; C8-C9-N10-C11 -174°; C9-N10-C11-C12 164°; hydrogen bond N10-H···O4 2.06 Å | 6.73
3: C1-O2-C3-O4 -1°; O2-C3-C5-C6 166°; C7-C8-C9-N10 62°; C8-C9-N10-C11 176°; C9-N10-C11-C12 -168°; hydrogen bond N10-H···O22 2.04 Å | 12.74
4: C1-O2-C3-O4 2°; O2-C3-C5-C6 78°; C7-C8-C9-N10 -65°; C8-C9-N10-C11 -87°; C9-N10-C11-C12 15°; hydrogen bond O22-H···O4 1.97 Å | 13.18
5: C1-O2-C3-O4 1°; O2-C3-C5-C6 83°; C7-C8-C9-N10 -63°; C8-C9-N10-C11 176°; C9-N10-C11-C12 -168° | 16.34